# Calculated molecules in contact (gas phase, best geometry found, against the relaxed molecules far apart, ±0.1 kcal/mol)

{"pair": "CC[SiH2]C with FC(F)F (fluoroform)", "energy_gained_on_contact_kcal_per_mol": 2.1, "closest_contact": "H···H 2.38 Å"}
{"pair": "[C-]#N (cyanide) with [H][H] (hydrogen)", "energy_gained_on_contact_kcal_per_mol": 2.4, "closest_contact": "N···H 2.45 Å"}
{"pair": "C#C (acetylene) with CC(C)=O (acetone)", "energy_gained_on_contact_kcal_per_mol": 3.7, "closest_contact": "H···O 2.18 Å"}
{"pair": "C#CCC(=O)Cl with Cl (hydrogen chloride)", "energy_gained_on_contact_kcal_per_mol": 3.8, "closest_contact": "O···H 2.00 Å"}
{"pair": "C=C(Br)[C@@H]1CO1 with CC=O (acetaldehyde)", "energy_gained_on_contact_kcal_per_mol": 4.3, "closest_contact": "H···O 2.37 Å"}
{"pair": "C=C=CN(C)C with COC=O (methyl formate)", "energy_gained_on_contact_kcal_per_mol": 4.7, "closest_contact": "H···H 2.64 Å"}
{"pair": "CSCC=O with CNC (dimethylamine)", "energy_gained_on_contact_kcal_per_mol": 5.6, "closest_contact": "O···H 2.22 Å"}
{"pair": "C/C=C/OCF with NC=O (formamide)", "energy_gained_on_contact_kcal_per_mol": 7.2, "closest_contact": "F···H 1.99 Å"}
{"pair": "C[C@@H]([SiH3])CO with c1cnc[nH]1", "energy_gained_on_contact_kcal_per_mol": 9.3, "closest_contact": "H···N 1.90 Å"}
{"pair": "C[C@@H](N)[S@@](C)=O with F (hydrogen fluoride)", "energy_gained_on_contact_kcal_per_mol": 12.7, "closest_contact": "O···H 1.61 Å"}
{"pair": "C[O-] (methoxide) with CF (fluoromethane)", "energy_gained_on_contact_kcal_per_mol": 12.7, "closest_contact": "H···H 2.42 Å"}
{"pair": "[OH-] (hydroxide) with CSC (dimethyl sulfide)", "energy_gained_on_contact_kcal_per_mol": 18.3, "closest_contact": "O···H 1.94 Å"}